**(CdSe)4 clusters by shape (±0.4 kcal/mol), calculated**

shape	neighbours per atom	length × width × height (Å)	energy above the lowest (kcal/mol)
puckered ring	2.0	4.8 × 4.8 × 0.8	0.0
cube	3.0	3.0 × 3.0 × 3.0	9.7

Lowest (Å):
8
Cd4Se4
Se      4.773      1.213      0.064
Cd      2.641      2.391      0.178
Cd     -0.470      1.562      1.356
Se      3.133     -1.891      3.449
Cd      3.970     -0.346      1.757
Cd      0.859     -1.176      2.937
Se     -1.401     -0.434      2.402
Se      0.496      3.542      0.310

---

**(KI)3 clusters by shape (machine-learned potential, ±0.017 eV)**

| shape | neighbours per atom | length × width × height (Å) | energy above the lowest (eV) |
| --- | --- | --- | --- |
| irregular | 2.7 | 4.9 × 3.4 × 3.4 | 0.00 |
| flat ring | 2.0 | 6.4 × 5.9 × 0.0 | 0.08 |
| chain | 1.7 | 16.0 × 0.1 × 0.0 | 1.41 |

Lowest (Å):
6
K3I3
I       0.654      3.318     -1.386
I       1.461     -1.647     -0.931
K       1.942      1.311      0.810
K      -1.137      0.622     -1.221
K      -0.037     -2.771      1.702
I      -1.037      0.255      2.221

---

**(RbCl)16 clusters by shape (±0.017 eV)**

| shape | neighbours per atom | length × width × height (Å) | energy above the lowest of the shapes tried (eV) |
| --- | --- | --- | --- |
| stack of 4 rings of 8 atoms | 3.5 | 9.5 × 7.7 × 7.7 | 1.55 |
| block of 2 × 4 × 4 atoms | 4.0 | 9.7 × 9.6 × 3.3 | 0.00 |
| block of 2 × 2 × 8 atoms | 3.8 | 22.1 × 3.2 × 3.2 | 0.96 |
| hollow cage | 3.0 | 10.5 × 9.7 × 9.6 | 2.92 |

Lowest (Å):
Rb 0.116 0.212 0.219
Cl 0.030 0.109 3.326
Rb 0.024 0.113 6.509
Cl 0.107 0.201 9.637
Cl 0.038 3.319 0.106
Rb 0.011 3.323 3.321
Cl 0.024 3.307 6.534
Rb 0.050 3.328 9.731
Rb 0.037 6.502 0.115
Cl 0.042 6.534 3.308
Rb 0.011 6.515 6.516
Cl 0.043 6.511 9.731
Cl 0.117 9.629 0.195
Rb 0.049 9.729 3.323
Cl 0.046 9.728 6.508
Rb 0.128 9.618 9.615
Cl 3.167 0.191 0.202
Rb 3.229 0.106 3.329
Cl 3.223 0.099 6.509
Rb 3.157 0.211 9.615
Rb 3.238 3.319 0.114
Cl 3.251 3.302 3.309
Rb 3.265 3.313 6.519
Cl 3.249 3.319 9.734
Cl 3.236 6.499 0.101
Rb 3.283 6.514 3.315
Cl 3.256 6.524 6.524
Rb 3.242 6.504 9.717
Rb 3.167 9.605 0.211
Cl 3.247 9.730 3.318
Rb 3.244 9.720 6.502
Cl 3.178 9.631 9.630